## Computed vibrations (isolated molecules, harmonic)

### O/N=C\c1cccc(/C(=N/O)OC(F)(F)F)c1, C9H7F3N2O3

Frequencies (harmonic, cm-1): 21, 25, 36, 44, 111, 127, 168, 184, 220, 239, 287, 300, 337, 394, 403, 416, 439, 452, 462, 489, 504, 596, 597, 621, 645, 667, 702, 732, 783, 820, 850, 866, 902, 940, 940, 955, 965, 1011, 1014, 1020, 1112, 1129, 1194, 1210, 1233, 1249, 1282, 1324, 1330, 1354, 1365, 1393, 1422, 1462, 1531, 1626, 1650, 1691, 1695, 3166, 3196, 3200, 3218, 3268, 3838, 3841
Zero-point energy: 426.3 kJ/mol
Entropy at 298.15 K (vibrations below 60 cm^-1 counted as 60): 517.2 J/(mol K)
Rotational constants (GHz): 0.896, 0.251, 0.205

### O/N=C\c1cccc(/C(=N\O)OC(F)(F)F)c1, C9H7F3N2O3

Frequencies (harmonic, cm-1): 19, 30, 35, 83, 94, 142, 164, 178, 208, 236, 278, 305, 364, 376, 394, 398, 439, 457, 474, 478, 531, 553, 592, 629, 671, 691, 698, 710, 763, 818, 826, 868, 903, 923, 944, 955, 959, 1010, 1015, 1037, 1126, 1145, 1200, 1217, 1244, 1254, 1281, 1308, 1342, 1355, 1366, 1392, 1412, 1467, 1525, 1624, 1653, 1693, 1717, 3167, 3197, 3219, 3225, 3268, 3840, 3841
Zero-point energy: 426.6 kJ/mol
Entropy at 298.15 K (vibrations below 60 cm^-1 counted as 60): 516.4 J/(mol K)
Rotational constants (GHz): 1.199, 0.204, 0.184

### O/N=C/c1cccc(C(F)F)c1, C8H7F2NO

Frequencies (harmonic, cm-1): 23, 65, 110, 145, 161, 209, 300, 317, 371, 412, 416, 437, 506, 537, 554, 657, 693, 719, 801, 855, 915, 940, 966, 967, 1002, 1008, 1016, 1096, 1116, 1134, 1189, 1204, 1276, 1298, 1317, 1350, 1390, 1406, 1438, 1482, 1530, 1636, 1660, 1681, 3086, 3123, 3193, 3194, 3209, 3216, 3841
Zero-point energy: 365.9 kJ/mol
Entropy at 298.15 K (vibrations below 60 cm^-1 counted as 60): 429.5 J/(mol K)
Rotational constants (GHz): 2.085, 0.444, 0.370

### O/N=C\c1cccc(C(F)F)c1, C8H7F2NO

Frequencies (harmonic, cm-1): 21, 29, 140, 146, 172, 229, 288, 356, 394, 437, 454, 478, 506, 557, 598, 676, 704, 751, 816, 850, 899, 918, 946, 952, 972, 1009, 1016, 1102, 1115, 1138, 1191, 1201, 1270, 1322, 1351, 1364, 1383, 1401, 1410, 1469, 1530, 1633, 1659, 1692, 3086, 3167, 3193, 3196, 3208, 3269, 3840
Zero-point energy: 367.9 kJ/mol
Entropy at 298.15 K (vibrations below 60 cm^-1 counted as 60): 423.3 J/(mol K)
Rotational constants (GHz): 2.213, 0.477, 0.397

### O/N=C\c1cccc(/C=N/c2ccc(O)cc2)c1, C14H12N2O2

Frequencies (harmonic, cm-1): 25, 36, 45, 51, 103, 142, 175, 190, 200, 269, 287, 329, 339, 380, 398, 413, 426, 444, 479, 488, 502, 519, 543, 634, 647, 653, 703, 726, 732, 793, 814, 818, 835, 848, 888, 910, 928, 930, 950, 952, 968, 982, 996, 1008, 1014, 1029, 1110, 1117, 1178, 1182, 1189, 1195, 1233, 1271, 1292, 1311, 1328, 1350, 1359, 1360, 1381, 1405, 1469, 1473, 1520, 1548, 1626, 1638, 1646, 1660, 1680, 1692, 3035, 3164, 3170, 3177, 3187, 3197, 3204, 3208, 3213, 3247, 3842, 3847
Zero-point energy: 611.6 kJ/mol
Entropy at 298.15 K (vibrations below 60 cm^-1 counted as 60): 524.7 J/(mol K)
Rotational constants (GHz): 1.016, 0.151, 0.134

### O/N=C\c1cccc(/C=N\c2ccc(O)cc2)c1, C14H12N2O2

Frequencies (harmonic, cm-1): 16, 38, 42, 60, 96, 134, 169, 172, 254, 266, 329, 336, 356, 396, 401, 415, 438, 459, 472, 479, 489, 533, 570, 635, 655, 691, 707, 717, 733, 763, 796, 817, 825, 846, 862, 903, 926, 938, 944, 947, 964, 976, 998, 1001, 1015, 1030, 1114, 1120, 1162, 1180, 1192, 1192, 1217, 1252, 1282, 1309, 1312, 1351, 1353, 1355, 1390, 1431, 1466, 1482, 1512, 1544, 1625, 1640, 1644, 1663, 1686, 1691, 3095, 3166, 3167, 3175, 3180, 3188, 3201, 3205, 3208, 3274, 3830, 3840
Zero-point energy: 611.9 kJ/mol
Entropy at 298.15 K (vibrations below 60 cm^-1 counted as 60): 518.9 J/(mol K)
Rotational constants (GHz): 0.646, 0.347, 0.249